Reaction thermochemistry (calculated, gas phase, 298.15 K, ±0.03 eV)

{"reaction": "COc1ccc(NC(C)C(=O)O)cc1 + ClCl → COc1ccc(NC(C)C(=O)O)c(Cl)c1 + Cl", "type": "chlorination of the aromatic ring", "heat_of_reaction_ev": -1.325, "delta_g_ev": -1.296}
{"reaction": "COc1ccc(NC(C)C(=O)O)cc1 → CCNc1ccc(OC)cc1 + O=C=O", "type": "loss of carbon dioxide", "heat_of_reaction_ev": -0.248, "delta_g_ev": -0.744}
{"reaction": "CP(C)C(N)C(=O)O + CN → CNC(=O)C(N)P(C)C + O", "type": "condensation of the acid with methylamine", "heat_of_reaction_ev": -0.374, "delta_g_ev": -0.359}
{"reaction": "CP(C)C(N)C(=O)O + CO → COC(=O)C(N)P(C)C + O", "type": "esterification with methanol", "heat_of_reaction_ev": -0.163, "delta_g_ev": -0.145}
{"reaction": "CP(C)NC(C(=O)O)C(F)(F)F → CP(C)NCC(F)(F)F + O=C=O", "type": "loss of carbon dioxide", "heat_of_reaction_ev": -0.464, "delta_g_ev": -0.934}
{"reaction": "CP(C)NC(C(=O)O)C(F)(F)F + C → CC(NP(C)C)C(F)(F)F + O=CO", "type": "exchange of groups with methane", "heat_of_reaction_ev": 0.127, "delta_g_ev": 0.048}
{"reaction": "CP(C)NC(C(=O)O)c1ccccc1 + O[N+](=O)[O-] → CP(C)NC(C(=O)O)c1ccc([N+](=O)[O-])cc1 + O", "type": "nitration of the aromatic ring with nitric acid", "heat_of_reaction_ev": -1.313, "delta_g_ev": -1.241}
{"reaction": "CP(C)NC(C(=O)O)c1ccccc1 + C → CP(C)NCC(=O)O + Cc1ccccc1", "type": "exchange of groups with methane", "heat_of_reaction_ev": 0.186, "delta_g_ev": 0.048}